Relaxed molecules, calculated positions (nm). Atoms in the order of the SMILES, hydrogens last

# C=C/C=C(/C=O)C(=O)c1ccc([N+](=O)[O-])cc1

Positions:
C1 -0.1291 -0.4609 0.0359
C2 -0.1228 -0.3311 0.0032
C3 -0.0190 -0.2806 -0.0840
C4 -0.0002 -0.1522 -0.1214
C5 0.1108 -0.1227 -0.2135
O6 0.1357 -0.0129 -0.2580
C7 -0.0916 -0.0417 -0.0783
O8 -0.2119 -0.0525 -0.0924
C9 -0.0327 0.0800 -0.0153
C10 -0.1112 0.1951 -0.0081
C11 -0.0620 0.3096 0.0524
C12 0.0655 0.3055 0.1068
N13 0.1183 0.4264 0.1720
O14 0.0482 0.5263 0.1710
O15 0.2290 0.4192 0.2231
C16 0.1454 0.1924 0.1023
C17 0.0953 0.0791 0.0397
H18 -0.0567 -0.5317 -0.0024
H19 -0.2065 -0.4989 0.1008
H20 -0.1965 -0.2615 0.0405
H21 0.0519 -0.3540 -0.1215
H22 0.1709 -0.2110 -0.2421
H23 -0.2105 0.1933 -0.0508
H24 -0.1198 0.4005 0.0584
H25 0.2436 0.1945 0.1467
H26 0.1562 -0.0100 0.0348

# CC#CC/C(=N\COc1ccccc1)OC

Positions:
C1 -0.2371 0.1869 -0.1296
C2 -0.0927 0.1902 -0.1085
C3 0.0260 0.1906 -0.0881
C4 0.1692 0.1808 -0.0603
C5 0.2163 0.0382 -0.0785
N6 0.2264 -0.0552 0.0067
C7 0.1947 -0.0306 0.1453
O8 0.0733 0.0383 0.1705
C9 -0.0429 -0.0305 0.1508
C10 -0.0505 -0.1557 0.0906
C11 -0.1752 -0.2158 0.0746
C12 -0.2911 -0.1527 0.1175
C13 -0.2820 -0.0272 0.1775
C14 -0.1588 0.0338 0.1942
O15 0.2479 0.0169 -0.2072
C16 0.2864 -0.1164 -0.2403
H17 -0.2751 0.0864 -0.1115
H18 -0.2875 0.2548 -0.0609
H19 -0.2624 0.2160 -0.2314
H20 0.1892 0.2135 0.0415
H21 0.2257 0.2434 -0.1292
H22 0.2718 0.0312 0.1915
H23 0.1920 -0.1270 0.1962
H24 0.0385 -0.2046 0.0537
H25 -0.1809 -0.3129 0.0273
H26 -0.3872 -0.2002 0.1043
H27 -0.3715 0.0231 0.2117
H28 -0.1497 0.1313 0.2399
H29 0.3068 -0.1148 -0.3468
H30 0.3748 -0.1458 -0.1843
H31 0.2057 -0.1857 -0.2175

# COc1ccc(/C=C/OCCC#N)cc1

Positions:
C1 -0.5494 0.0792 0.0077
O2 -0.4685 0.0067 -0.0829
C3 -0.3349 0.0043 -0.0577
C4 -0.2575 -0.0704 -0.1465
C5 -0.1205 -0.0785 -0.1292
C6 -0.0562 -0.0125 -0.0237
C7 0.0898 -0.0215 -0.0106
C8 0.1637 0.0762 0.0433
O9 0.2983 0.0772 0.0617
C10 0.3674 -0.0396 0.0230
C11 0.5134 -0.0146 0.0568
C12 0.5954 -0.1314 0.0251
N13 0.6583 -0.2248 -0.0006
C14 -0.1355 0.0594 0.0653
C15 -0.2735 0.0692 0.0491
H16 -0.6510 0.0704 -0.0292
H17 -0.5207 0.1845 0.0109
H18 -0.5432 0.0370 0.1082
H19 -0.3068 -0.1210 -0.2283
H20 -0.0618 -0.1363 -0.1993
H21 0.1367 -0.1106 -0.0500
H22 0.1203 0.1688 0.0784
H23 0.3552 -0.0577 -0.0841
H24 0.3291 -0.1263 0.0774
H25 0.5231 0.0080 0.1628
H26 0.5502 0.0712 0.0007
H27 -0.0900 0.1075 0.1509
H28 -0.3312 0.1256 0.1207